# Computed reaction thermochemistry (gas phase, 298.15 K, ±0.7 kcal/mol)

reaction: heat of reaction (kcal/mol)
C=CCC(C=C)OC=CB(O)O + hydrogen bromide, Br → C=CCC(C=C)OCC(Br)B(O)O: -9.4
C=CCC(C=C)OC=CB(O)O + hydrogen chloride, Cl → C=CCC(CCCl)OC=CB(O)O: -14.9